Calculated positions (Å), displacements from the relaxed shape (Å), forces (eV/Å, ±0.009) and work on the way back, half of force times distance (eV), a distorted molecule. Atoms in the order of the SMILES, hydrogens last

C/N=C(/Cc1ccc(OC)cc1)N(C)C

atom	x (Å)	y (Å)	z (Å)	dx (Å)	dy (Å)	dz (Å)	Fx (eV/Å)	Fy (eV/Å)	Fz (eV/Å)	work (eV)
C1	3.621	-0.798	-1.925	-0.020	0.004	0.058	1.462	0.310	-3.547	0.117
N2	2.317	-0.142	-2.194	-0.018	0.064	-0.003	-0.702	-2.235	1.398	0.067
C3	1.271	-0.765	-1.653	-0.037	-0.025	-0.002	3.125	1.476	-0.687	0.076
C4	-0.022	-0.155	-1.966	0.015	-0.026	0.001	-1.532	0.053	-0.351	0.012
C5	-0.604	0.587	-0.814	0.018	0.016	-0.051	-3.364	-0.904	2.933	0.112
C6	-1.959	0.313	-0.294	-0.036	-0.024	0.046	2.884	-0.031	-2.707	0.114
C7	-2.487	0.963	0.763	-0.023	-0.027	-0.006	1.518	2.338	2.643	0.057
C8	-1.633	1.893	1.524	0.049	-0.006	0.051	-0.800	-1.784	-2.426	0.076
O9	-2.116	2.539	2.613	-0.017	-0.051	0.046	2.762	0.776	-1.284	0.073
C10	-3.400	2.336	2.964	0.018	-0.010	-0.047	-2.306	-0.393	2.643	0.081
C11	-0.297	2.112	1.021	0.072	-0.034	-0.040	-4.776	2.723	6.201	0.342
C12	0.116	1.444	0.008	-0.032	-0.046	0.048	3.256	-2.261	-5.871	0.141
N13	1.368	-1.835	-0.779	0.015	-0.005	-0.021	-1.974	-1.100	0.521	0.018
C14	2.026	-1.645	0.527	-0.006	-0.049	0.018	0.300	2.000	-0.815	0.057
C15	0.088	-2.628	-0.629	-0.062	-0.008	-0.051	1.141	0.463	1.380	0.072
H16	4.218	-0.266	-1.208	0.030	0.000	-0.004	0.048	0.215	0.625	0.001
H17	3.641	-1.886	-1.737	0.050	-0.028	-0.028	-0.496	0.514	0.249	0.023
H18	4.298	-0.683	-2.935	0.086	0.008	-0.032	-1.710	-0.135	2.179	0.109
H19	-0.776	-0.879	-2.313	-0.039	0.009	0.006	0.321	0.169	0.037	0.005
H20	0.151	0.543	-2.760	0.027	-0.032	0.022	0.123	0.270	-0.622	0.010
H21	-2.554	-0.380	-0.847	-0.014	-0.011	0.035	-0.429	-0.395	-0.269	0.000
H22	-3.495	0.809	1.083	-0.014	0.027	0.020	-0.338	-0.211	0.042	0.000
H23	-3.563	2.966	3.855	-0.002	-0.008	-0.029	0.107	-0.097	-0.322	-0.005
H24	-3.528	1.302	3.379	0.025	0.002	0.089	-0.341	0.532	-0.860	0.042
H25	-4.188	2.664	2.268	-0.040	0.050	0.022	0.507	-0.540	-0.284	0.027
H26	0.210	2.874	1.580	-0.012	0.016	-0.039	0.772	0.030	-0.105	0.002
H27	1.106	1.624	-0.392	-0.059	-0.065	-0.036	0.374	0.208	0.287	0.023
H28	1.377	-1.122	1.275	0.020	0.013	0.035	0.155	-0.667	-0.506	0.012
H29	2.872	-0.927	0.353	-0.012	0.014	-0.019	-0.598	-0.993	0.359	0.007
H30	2.377	-2.598	0.878	-0.010	-0.053	-0.035	0.171	-0.243	0.303	0.000
H31	-0.674	-2.125	0.005	-0.057	-0.016	-0.010	0.455	0.012	-0.376	0.011
H32	-0.356	-2.871	-1.577	-0.087	0.026	-0.034	0.129	-0.177	-0.324	0.002
H33	0.387	-3.530	-0.075	-0.037	0.009	-0.014	-0.243	0.080	-0.444	-0.008

Sum of the work: 1.675 eV. Energy above the relaxed shape: 1.711 eV